Isomers, computed (isolated molecules, 298.15 K):

C11H14N2O (±3 kJ/mol)

isomer: enthalpy above the lowest of these (kJ/mol)
CC(C)(C)Oc1ccc2nc[nH]c2c1: 0.0
CC(=O)[C@@H]1CCCc2nnc(C)cc21: 75.6
Cc1ccc(O[C@@H](C)C#N)c(CN)c1: 77.5
CC(=O)C#Cn1cncc1CC(C)C: 214.2

C6H7FN2O (±0.8 kJ/mol)

N#CC[C@@H]1NC(=O)[C@H]1CF: 0.0
N#CC[C@@H]1NC(=O)[C@@H]1CF: 2.7

C8H8N2O3 (±2 kJ/mol)

CC(=O)Nc1ccc(C(=O)O)cn1: 0.0
CC(=O)Nc1cc(C(=O)O)ccn1: 7.9
CC(=O)Nc1ccnc(C(=O)O)c1: 12.7
CC(=O)Nc1ccc(C(=O)O)nc1: 22.8
CC(=O)Oc1ccnc(C(N)=O)c1: 38.0
COC(=O)c1ccc(C(N)=O)nc1: 41.6
COC(=O)c1ccnc(C(N)=O)c1: 43.7
CC(=O)Oc1ccc(C(N)=O)nc1: 44.1
CC(=O)Oc1ccc(C(N)=O)cn1: 45.4
CC(=O)Oc1cc(C(N)=O)ccn1: 46.1
COC(=O)c1cc(C(N)=O)ccn1: 69.5
COC(=O)c1ccc(C(N)=O)cn1: 70.5

C8H9ClO2 (±0.9 kJ/mol)

C=C/C=C(/C(=O)CCl)[C@@H]1CO1: 0.0
C=C/C=C(\C(=O)CCl)[C@@H]1CO1: 6.4

C7H11BrOS (±0.8 kJ/mol)

CS[C@@H]1C[C@@H](Br)CCC1=O: 0.0
CS[C@@H]1C[C@H](Br)CCC1=O: 1.6

C5H8N2O3 (±0.8 kJ/mol)

CC(=O)CC/N=C/[N+](=O)[O-]: 0.0
CC(=O)CC/N=C\[N+](=O)[O-]: 9.0

C2H5NOSi (±1 kJ/mol)

N#CC[SiH2]O: 0.0
CO[SiH2]C#N: 51.2
N#CCO[SiH3]: 115.6
N#C[SiH2]CO: 159.8
O=C=NC[SiH3]: 161.0

C11H12N2O2 (±3 kJ/mol)

CC(=O)NC(=C=O)Cc1ccc(N)cc1: 0.0
C=C(CO/C=C/C(N)=O)c1ccncc1: 58.6
COCC/C(=N\O)c1ccc(C#N)cc1: 169.0
C=C(C)CC(=N)c1ccc([N+](=O)[O-])cc1: 278.2
C=CCC(=N)Cc1ccc([N+](=O)[O-])cc1: 292.5
Nc1ccc(/C=C/[C@@H]2C[C@H]2[N+](=O)[O-])cc1: 316.8
C=C(C)[C@@H]1N[C@H]1c1ccc([N+](=O)[O-])cc1: 349.8
C=C(C)[C@@H]1CN1c1ccc([N+](=O)[O-])cc1: 363.1
C=CC[N@@]1C[C@@H]1c1ccc([N+](=O)[O-])cc1: 389.3
O=[N+]([O-])c1ccc([C@@H]2C[N@@]2C2CC2)cc1: 413.5
CN(C)CC#Cc1ccc([N+](=O)[O-])cc1: 415.4
CN(C)C#CCc1ccc([N+](=O)[O-])cc1: 429.3